Conformers, computed (isolated molecules, atoms numbered as in the SMILES, hydrogens last, ±0.004 eV):

**O=S(=O)([C@H]1CC[C@H]2CCC[C@@H]2C1)[C@@H]1CCc2cccnc2C1**

conformer: shape | ΔE (eV)
1: O1-S2-C4-C5 174°; O1-S2-C13-C14 61°; S2 on C4 axial; C8 on C7 equatorial; C10 on C11 equatorial | 0.000
2: O1-S2-C4-C5 -170°; O1-S2-C13-C14 87°; S2 on C4 axial; C8 on C7 equatorial; C10 on C11 equatorial | 0.053
3: O1-S2-C4-C5 66°; O1-S2-C13-C14 55°; S2 on C4 axial; C8 on C7 equatorial; C10 on C11 equatorial | 0.054
4: O1-S2-C4-C5 172°; O1-S2-C13-C14 63°; S2 on C4 axial; C8 on C7 equatorial; C10 on C11 equatorial | 0.077
5: O1-S2-C4-C5 -13°; O1-S2-C13-C14 52°; S2 on C4 axial; C8 on C7 equatorial; C10 on C11 equatorial | 0.093

**O=S(=O)([C@H]1CC[C@@H]2CCC[C@@H]2C1)[C@@H]1CCc2cccnc2C1**

1: O1-S2-C4-C5 174°; O1-S2-C13-C14 62°; S2 on C4 equatorial; C8 on C7 equatorial; C10 on C11 axial | 0.000
2: O1-S2-C4-C5 -65°; O1-S2-C13-C14 -177°; S2 on C4 equatorial; C8 on C7 equatorial; C10 on C11 axial | 0.045
3: O1-S2-C4-C5 -56°; O1-S2-C13-C14 -67°; S2 on C4 axial; C8 on C7 axial; C10 on C11 equatorial | 0.084
4: O1-S2-C4-C5 -99°; O1-S2-C13-C14 63°; S2 on C4 equatorial; C8 on C7 equatorial; C10 on C11 axial | 0.087
5: O1-S2-C4-C5 -68°; O1-S2-C13-C14 -32°; S2 on C4 equatorial; C8 on C7 equatorial; C10 on C11 axial | 0.104

**CC(=O)Oc1cocc1S(C)(=O)=O**

1: C1-C2-O4-C5 -167°; C2-O4-C5-C6 -125°; C8-C9-S10-C11 87° | 0.000
2: C1-C2-O4-C5 -177°; C2-O4-C5-C6 -6°; C8-C9-S10-C11 -116° | 0.045

**O=C(OO)c1cccc(CF)c1**

1: O1-C2-O3-O4 0°; C2-O3-O4-H13 0°; O1-C2-C5-C6 -178°; C8-C9-C10-F11 2°; hydrogen bond O4-H···O1 1.82 Å | 0.000
2: O1-C2-O3-O4 0°; C2-O3-O4-H13 0°; O1-C2-C5-C6 -179°; C8-C9-C10-F11 26°; hydrogen bond O4-H···O1 1.83 Å | 0.001
3: O1-C2-O3-O4 0°; C2-O3-O4-H13 0°; O1-C2-C5-C6 1°; C8-C9-C10-F11 -3°; hydrogen bond O4-H···O1 1.82 Å | 0.003
4: O1-C2-O3-O4 1°; C2-O3-O4-H13 0°; O1-C2-C5-C6 4°; C8-C9-C10-F11 -177°; hydrogen bond O4-H···O1 1.82 Å | 0.015
5: O1-C2-O3-O4 0°; C2-O3-O4-H13 0°; O1-C2-C5-C6 180°; C8-C9-C10-F11 -176°; hydrogen bond O4-H···O1 1.82 Å | 0.017

19
O=C(OO)c1cccc(CF)c1 conformer 1, 0.000 eV
O -1.6268 0.6457 2.4115
C -0.7633 -0.1517 2.1260
O -0.2887 -1.0360 3.0243
O -0.9494 -0.8654 4.2860
C -0.1036 -0.2859 0.8096
C 0.8562 -1.2669 0.5563
C 1.4380 -1.3328 -0.7006
C 1.0720 -0.4308 -1.6966
C 0.1156 0.5464 -1.4415
C -0.2936 1.5380 -2.4934
F 0.3619 1.2936 -3.6844
C -0.4738 0.6146 -0.1839
H -1.5546 -0.1262 4.0631
H 1.1370 -1.9637 1.3313
H 2.1804 -2.0892 -0.9094
H 1.5263 -0.4832 -2.6746
H -0.0465 2.5533 -2.1828
H -1.3647 1.4781 -2.6859
H -1.2224 1.3621 0.0452

19
O=C(OO)c1cccc(CF)c1 conformer 2, 0.001 eV
O 0.3145 -2.0161 2.1756
C 0.5086 -1.9778 0.9825
O 0.9859 -3.0406 0.3065
O 1.1989 -4.1429 1.1994
C 0.2682 -0.8179 0.0980
C 0.5000 -0.8713 -1.2758
C 0.2372 0.2502 -2.0506
C -0.2470 1.4139 -1.4629
C -0.4771 1.4663 -0.0901
C -0.9660 2.7265 0.5624
F -1.6676 3.5043 -0.3416
C -0.2234 0.3440 0.6878
H 0.9153 -3.7349 2.0452
H 0.8729 -1.7774 -1.7282
H 0.4073 0.2173 -3.1167
H -0.4608 2.2830 -2.0676
H -1.6278 2.4979 1.3965
H -0.1315 3.3274 0.9255
H -0.4075 0.3482 1.7540

19
O=C(OO)c1cccc(CF)c1 conformer 3, 0.003 eV
O 0.8352 -2.5380 1.9732
C 0.4518 -2.0733 0.9250
O 0.1517 -2.8564 -0.1306
O 0.3590 -4.2368 0.2008
C 0.2582 -0.6380 0.6278
C 0.5684 0.2777 1.6325
C 0.4039 1.6324 1.3910
C -0.0669 2.0749 0.1570
C -0.3775 1.1607 -0.8440
C -0.8837 1.6064 -2.1865
F -1.0339 2.9787 -2.2281
C -0.2142 -0.2006 -0.6067
H 0.6636 -4.1449 1.1290
H 0.9320 -0.0875 2.5816
H 0.6423 2.3500 2.1623
H -0.1960 3.1298 -0.0321
H -1.8547 1.1598 -2.4005
H -0.1849 1.3268 -2.9751
H -0.4542 -0.9219 -1.3764

19
O=C(OO)c1cccc(CF)c1 conformer 4, 0.015 eV
O -1.8838 1.0538 2.5121
C -1.5410 1.0537 1.3521
O -2.1178 1.8605 0.4411
O -3.1280 2.6673 1.0626
C -0.4827 0.2070 0.7589
C 0.1286 -0.7273 1.5893
C 1.1260 -1.5462 1.0758
C 1.5065 -1.4244 -0.2539
C 0.8956 -0.4857 -1.0854
C 1.3342 -0.3880 -2.5189
F 0.6773 0.6356 -3.1707
C -0.1035 0.3328 -0.5791
H -3.0613 2.3423 1.9859
H -0.1851 -0.8009 2.6200
H 1.6061 -2.2761 1.7109
H 2.2864 -2.0632 -0.6493
H 2.4043 -0.1891 -2.5808
H 1.1159 -1.3135 -3.0524
H -0.5777 1.0615 -1.2183

**CS(=O)(=O)c1ccc(F)s1**

conformer: shape; ΔE (eV)
1: C1-S2-C5-C6 -95°; 0.000
2: C1-S2-C5-C6 -2°; 0.191

15
CS(=O)(=O)c1ccc(F)s1 conformer 1, 0.000 eV
C 1.8744 -1.2445 0.8582
S 1.1065 -1.0434 -0.7187
O 2.0784 -0.4808 -1.6064
O 0.4243 -2.2612 -1.0315
C -0.1147 0.1692 -0.4398
C -1.4279 -0.0659 -0.1432
C -2.1660 1.1307 0.0507
C -1.3594 2.2149 -0.1073
F -1.7249 3.4834 -0.0044
S 0.2701 1.8464 -0.5051
H 1.1290 -1.5808 1.5726
H 2.3171 -0.2994 1.1596
H 2.6448 -2.0002 0.7209
H -1.8350 -1.0632 -0.0855
H -3.2166 1.1948 0.2798

15
CS(=O)(=O)c1ccc(F)s1 conformer 2, 0.191 eV
C -1.2433 -0.4093 1.9451
S -0.6777 1.0700 1.1705
O -1.8165 1.8141 0.7264
O 0.2779 1.6949 2.0330
C 0.1700 0.4737 -0.2458
C 0.3793 -0.8160 -0.6450
C 1.1262 -0.9040 -1.8525
C 1.4441 0.3359 -2.3027
F 2.1319 0.6244 -3.3967
S 0.8703 1.6243 -1.3206
H -0.3932 -1.0230 2.2274
H -1.9296 -0.9304 1.2845
H -1.7665 -0.0631 2.8338
H 0.0186 -1.6765 -0.1050
H 1.4087 -1.8153 -2.3524

**COC[C@H](Cl)CCC(=O)O**

conformer: shape | ΔE (eV)
1: C1-O2-C3-C4 179°; O2-C3-C4-Cl5 -177°; C3-C4-C6-C7 178°; C4-C6-C7-C8 66°; C6-C7-C8-O9 5° | 0.000
2: C1-O2-C3-C4 -178°; O2-C3-C4-Cl5 71°; C3-C4-C6-C7 -172°; C4-C6-C7-C8 69°; C6-C7-C8-O9 2° | 0.008
3: C1-O2-C3-C4 179°; O2-C3-C4-Cl5 -176°; C3-C4-C6-C7 -176°; C4-C6-C7-C8 176°; C6-C7-C8-O9 -123° | 0.052
4: C1-O2-C3-C4 176°; O2-C3-C4-Cl5 -67°; C3-C4-C6-C7 -177°; C4-C6-C7-C8 177°; C6-C7-C8-O9 0° | 0.057
5: C1-O2-C3-C4 179°; O2-C3-C4-Cl5 -175°; C3-C4-C6-C7 180°; C4-C6-C7-C8 -89°; C6-C7-C8-O9 -35° | 0.066